Bond lengths and angles of COC/N=C/C=C\OC(F)(F)F (computed, isolated molecules, atoms numbered as in the SMILES, hydrogens last):

bond,length (Å)
C1-O2,1.415
O2-C3,1.403
C3-N4,1.448
N4=C5,1.275
C5-C6,1.455
C6=C7,1.332
C7-O8,1.384
O8-C9,1.348
C9-F10,1.316
C9-F11,1.333
C9-F12,1.333
C1-H13,1.086
C1-H14,1.092
C1-H15,1.093
C3-H16,1.089
C3-H17,1.094
C5-H18,1.089
C6-H19,1.079
C7-H20,1.079

angle,value (degrees)
C1-O2-C3,112.7
O2-C3-N4,116.9
C3-N4-C5,118.1
N4-C5-C6,119.6
C5-C6-C7,124.1
C6-C7-O8,120.1
C7-O8-C9,115.8
O8-C9-F10,107.9
O8-C9-F11,112.1
O8-C9-F12,112.1
F10-C9-F11,108.8
F10-C9-F12,108.9
F11-C9-F12,107.0